## Reaction thermochemistry (computed, gas phase, 298.15 K, ±1.8 to 5 kJ/mol)

reaction: reaction enthalpy (kJ/mol); Gibbs energy of reaction (kJ/mol)
CC(=O)Nc1ncccc1N + nitric acid (O[N+](=O)[O-]) ⇌ CC(=O)Nc1ncc([N+](=O)[O-])cc1N + water (O): -121.8; -116.2
CC(=S)OCO ⇌ CC(=S)OC=O + hydrogen ([H][H]): 68.9; 28.8
NCc1cc(C=O)ccn1 + hydrogen ([H][H]) ⇌ NCc1cc(CO)ccn1: -65.6; -30.3
CN(C)CCC(Br)C=O + water (O) ⇌ CN(C)CCC(Br)C(O)O: -43.4; 6.1
CC(=O)COC(=O)C=Cc1ccc(Cl)cc1 + chlorine (ClCl) ⇌ O=C(CCl)COC(=O)C=Cc1ccc(Cl)cc1 + hydrogen chloride (Cl): -103.7; -99.2
O=C(OC#Cn1cnnc1)c1cnc[nH]1 + nitric acid (O[N+](=O)[O-]) ⇌ O=C(OC#Cn1cnnc1)c1cnc([N+](=O)[O-])[nH]1 + water (O): -92.9; -86.2
C=CC([SiH3])CC(C=C)S(C)(=O)=O + 1,3-butadiene (C=CC=C) ⇌ C=CC(CC([SiH3])C1CC=CCC1)S(C)(=O)=O: -157.9; -93.3
CC(C)(C)C1CCC(=O)C(S)C1 + water (O) ⇌ CC(C)(C)C1CCC(O)(O)C(S)C1: -43.1; 8.5
CC(C)(C)C(N)C(=O)NCS(C)(=O)=O + chlorine (ClCl) ⇌ CC(C)(C)C(N)C(=O)NCS(=O)(=O)CCl + hydrogen chloride (Cl): -89.8; -85.8
NC(=O)CCCc1ccccc1 + methane (C) ⇌ CCCCc1ccccc1 + formamide (NC=O): 41.1; 29.1
CC1CSC(N(C(=O)c2cncnc2)C(=O)c2nnon2)C1 + water (O) ⇌ CC1CSC(NC(=O)c2nnon2)C1 + O=C(O)c1cncnc1: -58.2; -72.0
CCc1cnc2ccc(C(=O)Nc3cn[nH]c3)cc2c1F + nitric acid (O[N+](=O)[O-]) ⇌ CCc1cnc2cc([N+](=O)[O-])c(C(=O)Nc3cn[nH]c3)cc2c1F + water (O): -99.5; -92.7